Bonds broken and formed (calculated, isolated molecules, 298.15 K, bond dissociation enthalpies in kJ/mol, ±2 kJ/mol)

C=CC=CCNC(C)=O + BrBr → C=CC=CBr + CC(=O)NCBr: ΔH -20 kJ/mol
  broken: C-C in C=CC=CCNC(C)=O 398, Br-Br in BrBr 192
  formed: C-Br in C=CC=CBr 340, C-Br in CC(=O)NCBr 270